Calculated proton affinities (gas phase, 298.15 K, from a machine-learned potential, ±0.5 kcal/mol)

COCOC(=O)C(O)C(N)=O:

ion formed               atom  proton affinity (kcal/mol)
COCOC(=O)C(O)C(N)=[OH+]  O     212.2

N#CC(N)(N)C[SiH3]:

ion formed              atom  proton affinity (kcal/mol)
N#CC(N)([NH3+])C[SiH3]  N     208.3
[NH+]#CC(N)(N)C[SiH3]   N     192.8

COC(=O)CC(CO)C(=O)NC[N+](=O)[O-]:

ion formed                             atom  proton affinity (kcal/mol)
COC(=O)CC(CO)C(=[OH+])NC[N+](=O)[O-]   O     215.8
COC(=[OH+])CC(CO)C(=O)NC[N+](=O)[O-]   O     215.8
COC(=O)CC(C[OH2+])C(=O)NC[N+](=O)[O-]  O     215.2

COC(=O)C1CCN(F)C1:

ion formed             atom  proton affinity (kcal/mol)
COC(=O)C1CC[NH+](F)C1  N     213.6
COC(=[OH+])C1CCN(F)C1  O     198.9
C[OH+]C(=O)C1CCN(F)C1  O     186.9

C=CC(OCC=Cc1cccs1)S(C)=O:

ion formed                    atom  proton affinity (kcal/mol)
C=CC(OCC=Cc1cccs1)S(C)=[OH+]  O     221.3